Reaction enthalpies from bond strengths, calculated (gas phase, 298.15 K, bond dissociation enthalpies in kcal/mol, ±0.5 kcal/mol)

O=C1OCC1O + S -> O=C1OCC1S + O; broken C-O in O=C1OCC1O 92.2, S-H in S 90.9; formed C-S in O=C1OCC1S 72.4, O-H in O 118.6; ΔH 183.1 - 191.0 = -7.9 kcal/mol

C=CC1COC(=O)C1 + Cl -> C=CC1CC(=O)OC1Cl + [H][H]; broken C-H in C=CC1COC(=O)C1 97.7, Cl-H in Cl 103.0; formed C-Cl in C=CC1CC(=O)OC1Cl 83.5, H-H in [H][H] 104.1; ΔH 200.7 - 187.6 = 13.1 kcal/mol

CC#CC1CCOC1=O + O -> CO + C#CC1CCOC1=O; broken C-C in CC#CC1CCOC1=O 126.5, O-H in O 118.6; formed C-O in CO 91.8, C-H in C#CC1CCOC1=O 133.7; ΔH 245.1 - 225.5 = 19.6 kcal/mol